Heats of reaction (computed, gas phase, 298.15 K, machine-learned potential, ±0.7 kcal/mol)

reaction: type | reaction enthalpy (kcal/mol) | Gibbs energy of reaction (kcal/mol)
OCCCOB(O)O = C=CCOB(O)O + water (O): loss of water | 10.3 | -2.3
CSc1cccc2cc(C(C)=O)[nH]c12 + methane (C) = ethane (CC) + CSc1cccc2cc(C=O)[nH]c12: exchange of groups with methane | 10.0 | 9.6